**Bond dissociation enthalpies (computed, isolated molecules, 298.15 K, some bonds left out, ±0.03 eV)**

COC(=O)c1cccc(CO)c1-c1ccccc1:

{"bond": "C-O", "radicals_formed": "[CH3] + [O]C(=O)c1cccc(CO)c1-c1ccccc1", "bond_dissociation_enthalpy_ev": 3.711}
{"bond": "C-O", "radicals_formed": "C[O] + O=[C]c1cccc(CO)c1-c1ccccc1", "bond_dissociation_enthalpy_ev": 4.260}
{"bond": "C-C", "radicals_formed": "CO[C]=O + OCc1ccc[c]c1-c1ccccc1", "bond_dissociation_enthalpy_ev": 4.547}
{"bond": "C-C", "radicals_formed": "COC(=O)c1ccc[c]c1-c1ccccc1 + [CH2]O", "bond_dissociation_enthalpy_ev": 4.285}
{"bond": "C-O", "radicals_formed": "[CH2]c1cccc(C(=O)OC)c1-c1ccccc1 + [OH]", "bond_dissociation_enthalpy_ev": 3.538}
{"bond": "C-C", "radicals_formed": "COC(=O)c1[c]c(CO)ccc1 + [c]1ccccc1", "bond_dissociation_enthalpy_ev": 4.976}
{"bond": "C-H", "radicals_formed": "COC(=O)c1[c]ccc(CO)c1-c1ccccc1 + [H]", "bond_dissociation_enthalpy_ev": 4.927}
{"bond": "C-H", "radicals_formed": "COC(=O)c1c[c]cc(CO)c1-c1ccccc1 + [H]", "bond_dissociation_enthalpy_ev": 4.903}
{"bond": "C-H", "radicals_formed": "COC(=O)c1cc[c]c(CO)c1-c1ccccc1 + [H]", "bond_dissociation_enthalpy_ev": 4.885}
{"bond": "C-H", "radicals_formed": "COC(=O)c1cccc([CH]O)c1-c1ccccc1 + [H]", "bond_dissociation_enthalpy_ev": 3.599}
{"bond": "O-H", "radicals_formed": "COC(=O)c1cccc(C[O])c1-c1ccccc1 + [H]", "bond_dissociation_enthalpy_ev": 4.549}
{"bond": "C-H", "radicals_formed": "COC(=O)c1cccc(CO)c1-c1[c]cccc1 + [H]", "bond_dissociation_enthalpy_ev": 4.916}
{"bond": "C-H", "radicals_formed": "COC(=O)c1cccc(CO)c1-c1c[c]ccc1 + [H]", "bond_dissociation_enthalpy_ev": 4.891}
{"bond": "C-H", "radicals_formed": "COC(=O)c1cccc(CO)c1-c1cc[c]cc1 + [H]", "bond_dissociation_enthalpy_ev": 4.902}

COC(=O)c1cccc(F)c1CN:

{"bond": "C-O", "radicals_formed": "[CH3] + NCc1c(F)cccc1C([O])=O", "bond_dissociation_enthalpy_ev": 3.807}
{"bond": "C-O", "radicals_formed": "C[O] + NCc1c(F)cccc1[C]=O", "bond_dissociation_enthalpy_ev": 4.333}
{"bond": "C-C", "radicals_formed": "CO[C]=O + NCc1[c]cccc1F", "bond_dissociation_enthalpy_ev": 4.586}
{"bond": "C-F", "radicals_formed": "COC(=O)c1ccc[c]c1CN + [F]", "bond_dissociation_enthalpy_ev": 5.452}
{"bond": "C-C", "radicals_formed": "COC(=O)c1[c]c(F)ccc1 + [CH2]N", "bond_dissociation_enthalpy_ev": 4.231}
{"bond": "C-N", "radicals_formed": "[CH2]c1c(F)cccc1C(=O)OC + [NH2]", "bond_dissociation_enthalpy_ev": 3.212}
{"bond": "C-H", "radicals_formed": "[CH2]OC(=O)c1cccc(F)c1CN + [H]", "bond_dissociation_enthalpy_ev": 4.310}
{"bond": "C-H", "radicals_formed": "COC(=O)c1[c]ccc(F)c1CN + [H]", "bond_dissociation_enthalpy_ev": 4.942}
{"bond": "C-H", "radicals_formed": "COC(=O)c1c[c]cc(F)c1CN + [H]", "bond_dissociation_enthalpy_ev": 4.921}
{"bond": "C-H", "radicals_formed": "COC(=O)c1cc[c]c(F)c1CN + [H]", "bond_dissociation_enthalpy_ev": 4.987}
{"bond": "C-H", "radicals_formed": "COC(=O)c1cccc(F)c1[CH]N + [H]", "bond_dissociation_enthalpy_ev": 3.418}
{"bond": "N-H", "radicals_formed": "COC(=O)c1cccc(F)c1C[NH] + [H]", "bond_dissociation_enthalpy_ev": 4.405}

COC(=O)c1cccc(OC(C)=O)c1CN:

{"bond": "C-O", "radicals_formed": "[CH3] + CC(=O)Oc1cccc(C([O])=O)c1CN", "bond_dissociation_enthalpy_ev": 3.800}
{"bond": "C-O", "radicals_formed": "C[O] + CC(=O)Oc1cccc([C]=O)c1CN", "bond_dissociation_enthalpy_ev": 4.269}
{"bond": "C-C", "radicals_formed": "CO[C]=O + CC(=O)Oc1ccc[c]c1CN", "bond_dissociation_enthalpy_ev": 4.552}
{"bond": "C-O", "radicals_formed": "COC(=O)c1ccc[c]c1CN + CC([O])=O", "bond_dissociation_enthalpy_ev": 4.326}
{"bond": "C-O", "radicals_formed": "COC(=O)c1cccc([O])c1CN + C[C]=O", "bond_dissociation_enthalpy_ev": 3.289}
{"bond": "C-C", "radicals_formed": "COC(=O)c1cccc(O[C]=O)c1CN + [CH3]", "bond_dissociation_enthalpy_ev": 4.092}
{"bond": "C-C", "radicals_formed": "COC(=O)c1[c]c(OC(C)=O)ccc1 + [CH2]N", "bond_dissociation_enthalpy_ev": 4.188}
{"bond": "C-N", "radicals_formed": "[CH2]c1c(OC(C)=O)cccc1C(=O)OC + [NH2]", "bond_dissociation_enthalpy_ev": 3.241}
{"bond": "C-H", "radicals_formed": "[CH2]OC(=O)c1cccc(OC(C)=O)c1CN + [H]", "bond_dissociation_enthalpy_ev": 4.309}
{"bond": "C-H", "radicals_formed": "COC(=O)c1[c]ccc(OC(C)=O)c1CN + [H]", "bond_dissociation_enthalpy_ev": 4.882}
{"bond": "C-H", "radicals_formed": "COC(=O)c1c[c]cc(OC(C)=O)c1CN + [H]", "bond_dissociation_enthalpy_ev": 4.880}
{"bond": "C-H", "radicals_formed": "COC(=O)c1cc[c]c(OC(C)=O)c1CN + [H]", "bond_dissociation_enthalpy_ev": 4.921}
{"bond": "C-H", "radicals_formed": "[CH2]C(=O)Oc1cccc(C(=O)OC)c1CN + [H]", "bond_dissociation_enthalpy_ev": 4.238}
{"bond": "C-H", "radicals_formed": "COC(=O)c1cccc(OC(C)=O)c1[CH]N + [H]", "bond_dissociation_enthalpy_ev": 3.629}
{"bond": "N-H", "radicals_formed": "COC(=O)c1cccc(OC(C)=O)c1C[NH] + [H]", "bond_dissociation_enthalpy_ev": 4.366}